Computed bond lengths and angles of CO[C@@H](N)C(=O)NCOC(F)(F)F (gas phase, atoms numbered as in the SMILES, hydrogens last):

bond     length (Å)
C1-O2    1.420
O2-C3    1.401
C3-N4    1.437
C3-C5    1.539
C5=O6    1.211
C5-N7    1.369
N7-C8    1.411
C8-O9    1.450
O9-C10   1.337
C10-F11  1.337
C10-F12  1.343
C10-F13  1.320
C1-H14   1.085
C1-H15   1.087
C1-H16   1.094
C3-H17   1.098
N4-H18   1.013
N4-H19   1.010
N7-H20   1.007
C8-H21   1.086
C8-H22   1.086

angle        value (degrees)
C1-O2-C3     114.3
O2-C3-N4     111.1
O2-C3-C5     111.4
N4-C3-C5     109.7
C3-C5-O6     122.9
C3-C5-N7     113.5
O6-C5-N7     123.5
C5-N7-C8     120.7
N7-C8-O9     108.0
C8-O9-C10    114.7
O9-C10-F11   112.7
O9-C10-F12   112.3
O9-C10-F13   108.6
F11-C10-F12  106.4